Bonds broken and formed, computed (isolated molecules, 298.15 K, bond dissociation enthalpies in kJ/mol, machine-learned potential, ±2 kJ/mol)

NC(=O)c1cc(N)on1 + hydrogen bromide, Br -> NBr + NC(=O)c1ccon1
Broken: N-C in NC(=O)c1cc(N)on1 476, Br-H in hydrogen bromide, Br 365
Formed: N-Br in NBr 218, C-H in NC(=O)c1ccon1 500
ΔH = 841 - 718 = 123 kJ/mol

NC1CNC(=O)C1 + hydrogen chloride, Cl -> NC1CNC(=O)C1Cl + hydrogen, [H][H]
Broken: C-H in NC1CNC(=O)C1 403, Cl-H in hydrogen chloride, Cl 431
Formed: C-Cl in NC1CNC(=O)C1Cl 332, H-H in hydrogen, [H][H] 435
ΔH = 834 - 767 = 67 kJ/mol